Calculated reaction enthalpies from bond strengths (gas phase, 298.15 K, bond dissociation enthalpies in kJ/mol, from a machine-learned potential, ±2 kJ/mol):

OC(Cl)Br + CCl → CBr + OC(Cl)Cl; broken Br-C in OC(Cl)Br 268.7, C-Cl in CCl 349.7; formed Br-C in CBr 293.5, C-Cl in OC(Cl)Cl 331.4; ΔH 618.4 - 624.9 = -6.5 kJ/mol

C=Cc1csc(C)n1 + CCl → Cc1csc(C)n1 + C=CCl; broken C-C in C=Cc1csc(C)n1 501.1, C-Cl in CCl 349.7; formed C-C in Cc1csc(C)n1 446.8, C-Cl in C=CCl 396.0; ΔH 850.8 - 842.8 = 8.0 kJ/mol

FCOc1nnno1 + Cl → ClCOc1nnno1 + F; broken C-F in FCOc1nnno1 482.5, Cl-H in Cl 431.1; formed C-Cl in ClCOc1nnno1 345.4, F-H in F 570.3; ΔH 913.6 - 915.7 = -2.1 kJ/mol

CC(=N)OCC(F)F + Cl → CCl + N=COCC(F)F; broken C-C in CC(=N)OCC(F)F 405.0, Cl-H in Cl 431.1; formed C-Cl in CCl 349.7, C-H in N=COCC(F)F 428.4; ΔH 836.1 - 778.1 = 58.0 kJ/mol

C=C(C)CC(O)(CCl)OC + O → C=C(C)CC(O)(O)CCl + CO; broken C-O in C=C(C)CC(O)(CCl)OC 364.8, O-H in O 496.4; formed C-O in C=C(C)CC(O)(O)CCl 409.8, O-H in CO 438.1; ΔH 861.2 - 847.9 = 13.3 kJ/mol

N#Cc1nc(C(N)=O)c[nH]1 + S → NS + N#Cc1nc(C=O)c[nH]1; broken N-C in N#Cc1nc(C(N)=O)c[nH]1 437.2, S-H in S 380.5; formed N-S in NS 278.6, C-H in N#Cc1nc(C=O)c[nH]1 388.9; ΔH 817.7 - 667.5 = 150.2 kJ/mol